Computed conformers of C[S@](=O)[C@@H]1CC[C@H]([N+](=O)[O-])CC1 (gas phase, atoms numbered as in the SMILES, hydrogens last, ±0.1 kcal/mol)

conformer,shape,energy above the lowest (kcal/mol)
1,C1-S2-C4-C5 -70°; C6-C7-N8-O9 6°; S2 on C4 equatorial; N8 on C7 axial,0.00
2,C1-S2-C4-C5 64°; C6-C7-N8-O9 -129°; S2 on C4 equatorial; N8 on C7 axial,0.31
3,C1-S2-C4-C5 -79°; C6-C7-N8-O9 -59°; S2 on C4 axial; N8 on C7 equatorial,0.40
4,C1-S2-C4-C5 -175°; C6-C7-N8-O9 20°; S2 on C4 equatorial; N8 on C7 axial,0.82
5,C1-S2-C4-C5 -161°; C6-C7-N8-O9 127°; S2 on C4 axial; N8 on C7 equatorial,1.77